Relaxed molecules: computed positions (Å); atoms in the order of the SMILES, hydrogens last

O=C(COC(F)(F)F)O/N=C/c1ccc(F)cc1

N10=C11 E: O9 and C12 on opposite sides

25
O=C(COC(F)(F)F)O/N=C/c1ccc(F)cc1
O -2.597 0.295 3.191
C -1.997 0.081 2.185
C -2.612 -0.436 0.895
O -4.003 -0.642 1.080
C -4.786 0.362 0.658
F -6.022 0.107 1.028
F -4.764 0.482 -0.679
F -4.419 1.547 1.147
O -0.649 0.296 2.165
N -0.064 -0.002 0.911
C 1.184 0.266 0.963
C 2.048 0.050 -0.194
C 1.571 -0.501 -1.387
C 2.423 -0.688 -2.462
C 3.753 -0.316 -2.329
F 4.576 -0.497 -3.369
C 4.258 0.232 -1.166
C 3.392 0.411 -0.094
H -2.408 0.245 0.072
H -2.176 -1.399 0.644
H 1.617 0.663 1.877
H 0.531 -0.785 -1.464
H 2.079 -1.113 -3.393
H 5.300 0.507 -1.107
H 3.764 0.837 0.828

O=C(O)C(O)(O)CC(F)F

16
O=C(O)C(O)(O)CC(F)F
O -2.102 0.594 -1.789
C -0.942 0.404 -1.540
O 0.066 0.712 -2.357
C -0.477 -0.254 -0.236
O -1.503 -0.155 0.700
O -0.225 -1.576 -0.622
C 0.746 0.437 0.358
C 1.039 -0.042 1.754
F 1.300 -1.390 1.741
F 2.159 0.565 2.215
H -0.322 1.075 -3.163
H -2.336 -0.233 0.218
H 0.183 -2.028 0.124
H 0.568 1.510 0.409
H 1.614 0.254 -0.271
H 0.233 0.126 2.461

NC(=O)[C@H]1COC(=O)[C@@H]1CCO

23
NC(=O)[C@H]1COC(=O)[C@@H]1CCO
N 2.091 -0.900 1.079
C 0.902 -1.541 1.002
O 0.572 -2.444 1.751
C -0.010 -1.016 -0.087
C -1.055 -2.020 -0.547
O -2.128 -1.220 -1.085
C -2.075 0.026 -0.569
O -2.851 0.888 -0.867
C -0.909 0.126 0.401
C -0.345 1.535 0.497
C 0.387 2.019 -0.737
O 1.702 1.449 -0.745
H 2.702 -1.129 1.842
H 2.265 -0.085 0.513
H 0.580 -0.674 -0.935
H -1.422 -2.608 0.292
H -0.712 -2.678 -1.340
H -1.314 -0.163 1.378
H 0.329 1.611 1.351
H -1.184 2.206 0.679
H -0.157 1.736 -1.642
H 0.462 3.108 -0.713
H 2.171 1.773 -1.515